Distorted molecules: computed positions (Å), displacements from the relaxed shape (Å), forces (eV/Å, ±0.009) and work on the way back, half of force times distance (eV); atoms in the order of the SMILES, hydrogens last

O[C@@H](Cc1ccccc1)[C@@H](O)CC(F)(F)F

atom x y z dx dy dz Fx Fy Fz work
O1 -0.497 -2.798 0.916 -0.036 -0.045 -0.099 3.279 4.298 8.352 0.569
C2 -0.060 -1.425 0.731 0.000 0.000 0.000 -0.488 -1.033 -0.781 0.000
C3 1.208 -1.410 -0.124 0.000 0.000 0.000 0.033 0.014 0.053 0.000
C4 1.744 -0.022 -0.340 0.000 0.000 0.000 0.018 0.000 0.052 0.000
C5 2.384 0.656 0.700 0.000 0.000 0.000 -0.001 0.004 -0.009 0.000
C6 2.848 1.954 0.524 0.000 0.000 0.000 0.024 0.012 0.060 0.000
C7 2.680 2.595 -0.698 0.000 0.000 0.000 0.000 0.042 -0.025 0.000
C8 2.046 1.930 -1.741 0.000 0.000 0.000 -0.001 -0.021 0.002 0.000
C9 1.581 0.631 -1.560 0.000 0.000 0.000 -0.032 0.004 -0.059 0.000
C10 -1.205 -0.656 0.085 0.000 0.000 0.000 -0.003 0.041 -0.012 0.000
O11 -1.480 -1.336 -1.135 0.000 0.000 0.000 0.010 0.045 0.007 0.000
C12 -2.416 -0.636 1.010 0.000 0.000 0.000 -0.012 0.005 -0.024 0.000
C13 -3.482 0.328 0.570 0.000 0.000 0.000 0.014 -0.059 0.014 0.000
F14 -3.054 1.594 0.588 0.000 0.000 0.000 0.016 0.044 -0.009 0.000
F15 -4.562 0.261 1.352 0.000 0.000 0.000 -0.014 0.006 0.011 0.000
F16 -3.899 0.081 -0.691 0.000 0.000 0.000 -0.008 0.001 -0.009 0.000
H17 -0.766 -3.130 0.184 0.000 0.000 0.000 -2.689 -3.012 -7.748 0.000
H18 0.158 -0.964 1.697 0.000 0.000 0.000 -0.129 -0.429 0.111 0.000
H19 0.987 -1.881 -1.082 0.000 0.000 0.000 -0.011 0.011 0.016 0.000
H20 1.946 -2.027 0.390 0.000 0.000 0.000 -0.011 0.003 -0.021 0.000
H21 2.527 0.159 1.651 0.000 0.000 0.000 0.007 -0.006 0.002 0.000
H22 3.343 2.464 1.340 0.000 0.000 0.000 -0.013 -0.017 -0.029 0.000
H23 3.042 3.604 -0.838 0.000 0.000 0.000 -0.005 -0.020 0.005 0.000
H24 1.915 2.420 -2.696 0.000 0.000 0.000 -0.004 -0.006 0.003 0.000
H25 1.082 0.115 -2.371 0.000 0.000 0.000 0.013 0.016 0.024 0.000
H26 -0.874 0.367 -0.115 0.000 0.000 0.000 -0.008 0.022 0.002 0.000
H27 -2.265 -0.955 -1.533 0.000 0.000 0.000 0.015 0.018 0.002 0.000
H28 -2.115 -0.329 2.011 0.000 0.000 0.000 -0.006 0.010 0.019 0.000
H29 -2.853 -1.630 1.075 0.000 0.000 0.000 0.008 0.005 -0.005 0.000

Sum of the work: 0.569 eV. Energy above the relaxed shape: 0.505 eV

C=CCCC=C=Cc1ccc(Cl)cc1

atom x y z dx dy dz Fx Fy Fz work
C1 -1.049 -1.915 -0.137 0.062 -0.093 -0.008 -8.084 2.319 1.230 0.363
C2 -1.752 -1.609 1.067 0.054 -0.123 0.111 -3.405 1.165 -7.376 0.573
C3 -1.195 -1.273 2.316 0.050 0.123 -0.026 -0.571 -9.848 0.276 0.624
C4 -1.448 -0.081 2.864 0.001 -0.058 -0.114 2.742 2.366 7.181 0.477
C5 -0.628 0.911 2.381 -0.037 -0.162 -0.017 7.341 8.202 -3.835 0.768
C6 0.594 0.887 1.581 0.191 -0.008 0.012 -8.095 -1.059 3.970 0.745
C7 1.539 0.652 0.754 0.138 -0.071 0.024 -0.758 1.070 -3.368 0.131
C8 1.366 0.770 -0.842 0.083 0.025 -0.108 -2.118 -0.573 6.695 0.457
C9 0.122 1.084 -1.373 0.045 0.039 0.002 -1.483 0.628 5.745 0.015
C10 -0.137 1.101 -2.610 -0.125 0.054 0.148 3.739 -2.028 -9.155 0.966
C11 1.125 0.656 -3.552 0.010 -0.086 -0.038 -1.978 2.916 3.470 0.201
Cl12 0.982 0.951 -5.224 -0.022 0.211 0.019 0.077 -0.257 -0.295 0.031
C13 2.356 0.576 -2.859 0.033 0.135 0.046 -1.010 -2.267 -8.690 0.370
C14 2.315 0.300 -1.589 -0.084 -0.147 -0.072 7.793 0.607 4.212 0.524
H15 -1.503 -1.774 -1.191 0.076 0.106 -0.089 0.600 -0.791 2.146 0.115
H16 -0.100 -2.054 -0.040 -0.047 -0.015 0.033 5.823 -0.870 0.258 0.126
H17 -2.987 -1.310 0.964 -0.122 -0.048 0.108 3.456 -0.963 0.100 0.182
H18 -0.225 -1.682 2.248 -0.042 -0.036 -0.079 1.609 0.197 0.744 0.067
H19 -1.810 -2.031 2.945 -0.067 0.105 -0.028 1.257 0.631 -0.206 0.006
H20 -1.224 -0.155 4.089 0.023 -0.074 0.039 -0.449 0.187 -2.625 0.063
H21 -2.415 0.088 2.882 0.083 -0.183 -0.003 -4.809 1.524 -0.274 0.339
H22 -0.679 2.088 2.713 0.126 0.002 -0.014 -0.579 -3.019 -0.523 0.036
H23 2.351 0.673 1.411 -0.041 0.130 0.277 2.803 -0.535 -0.494 0.161
H24 -0.744 1.295 -0.740 0.051 0.021 0.039 0.583 0.143 0.483 -0.026
H25 -1.001 1.310 -3.200 -0.058 0.030 0.053 -0.698 0.153 0.333 -0.031
H26 3.217 0.225 -3.495 0.029 0.016 0.013 -0.674 0.926 0.747 -0.002
H27 3.460 0.308 -1.119 0.120 0.095 -0.083 -3.114 -0.822 -0.747 0.195

Sum of the work: 7.472 eV. Energy above the relaxed shape: 7.809 eV

CC(C)(C)c1cc(S(C)(=O)=O)[nH]n1

atom x y z dx dy dz Fx Fy Fz work
C1 -1.541 0.934 1.951 -0.039 -0.017 0.013 2.086 0.328 -0.027 0.044
C2 -0.843 -0.446 1.687 -0.003 -0.041 -0.027 -0.056 2.699 2.024 0.083
C3 0.226 -0.644 2.766 -0.008 -0.011 -0.014 -0.419 1.127 0.677 0.009
C4 -1.860 -1.488 1.784 0.034 0.023 -0.023 -2.457 -1.423 1.239 0.072
C5 -0.206 -0.428 0.393 -0.003 0.018 0.044 1.166 -0.424 -3.636 0.086
C6 -0.265 0.532 -0.682 -0.016 0.019 0.003 1.189 -2.152 -0.175 0.030
C7 0.467 -0.067 -1.727 -0.018 -0.016 -0.020 -0.688 0.638 1.137 0.010
S8 0.884 0.492 -3.316 -0.033 -0.011 -0.014 1.222 0.097 -0.475 0.017
C9 2.217 1.644 -3.048 -0.007 -0.008 -0.038 -0.567 0.550 2.161 0.041
O10 -0.199 1.238 -3.867 -0.013 0.013 -0.014 -0.242 -0.156 -0.005 -0.001
O11 1.470 -0.643 -3.990 -0.001 -0.004 -0.018 -0.503 0.262 0.209 0.002
N12 0.917 -1.253 -1.285 -0.004 -0.004 -0.019 -1.599 1.139 2.299 0.021
N13 0.494 -1.525 -0.016 -0.015 -0.008 0.011 0.133 0.929 -0.598 0.008
H14 -0.774 1.761 1.873 0.002 -0.001 -0.005 -0.752 -0.783 0.058 0.001
H15 -2.290 1.123 1.210 -0.001 -0.013 0.004 -0.639 0.095 -0.282 0.001
H16 -1.940 0.983 2.961 0.014 0.005 0.032 -0.193 -0.167 -0.090 0.003
H17 0.692 -1.587 2.647 -0.029 0.008 0.015 0.539 -0.923 -0.067 0.012
H18 0.989 0.147 2.727 -0.006 0.000 -0.010 -0.203 -0.259 -0.115 -0.001
H19 -0.237 -0.588 3.768 -0.019 0.031 -0.004 0.131 -0.120 -0.400 0.002
H20 -1.425 -2.465 1.653 0.013 0.021 0.009 0.121 -0.433 -0.087 0.004
H21 -2.338 -1.474 2.824 0.020 0.027 0.031 0.586 0.000 -1.341 0.015
H22 -2.686 -1.389 1.049 -0.013 -0.022 -0.009 0.520 0.087 0.332 0.006
H23 -0.763 1.450 -0.766 -0.013 -0.012 -0.066 -0.520 0.960 0.139 0.007
H24 1.828 2.491 -2.401 -0.011 0.014 0.016 0.404 -0.961 -0.914 0.016
H25 2.545 2.002 -3.994 0.004 0.002 -0.003 0.106 0.231 -0.797 -0.002
H26 3.043 1.160 -2.510 0.005 0.018 -0.008 -0.333 -0.012 -0.272 0.000
H27 1.408 -1.912 -1.798 -0.028 0.013 0.006 0.969 -1.328 -0.992 0.025

Sum of the work: 0.512 eV. Energy above the relaxed shape: 0.512 eV

CS(=O)(=O)[C@@H]1CO[C@@H](C(=O)N=[N+]=[N-])C1

atom x y z dx dy dz Fx Fy Fz work
C1 0.276 2.123 1.826 -0.002 -0.006 0.008 -1.078 -0.249 -0.139 -0.001
S2 1.399 0.806 1.971 -0.012 0.024 0.004 1.029 -2.078 1.088 0.029
O3 2.745 1.344 1.851 0.005 0.039 0.010 -1.110 -0.359 0.125 0.009
O4 1.028 -0.015 3.134 -0.014 -0.034 0.009 0.457 1.327 -1.344 0.032
C5 1.118 -0.281 0.530 0.000 -0.033 -0.003 0.201 1.648 0.747 0.028
C6 1.270 0.524 -0.737 0.004 0.006 0.039 0.404 -0.430 -2.151 0.042
O7 -0.043 0.986 -1.080 0.006 0.004 -0.018 -0.152 -0.410 0.728 0.008
C8 -0.927 -0.056 -0.703 0.015 -0.008 0.013 -0.966 0.775 -0.485 0.013
C9 -1.169 -0.993 -1.878 -0.015 0.006 0.002 1.299 -0.231 -0.681 0.011
O10 -0.426 -1.112 -2.839 0.001 -0.002 -0.009 -0.931 0.172 0.965 0.005
N11 -2.315 -1.788 -1.648 0.009 -0.010 0.013 0.042 0.890 0.888 -0.002
N12 -2.481 -2.627 -2.533 0.014 -0.002 0.035 0.037 -0.156 -0.243 0.004
N13 -2.679 -3.407 -3.302 0.041 -0.002 0.038 -0.241 -0.786 -0.748 0.018
C14 -0.307 -0.789 0.483 0.004 0.017 0.004 0.624 -1.364 -0.791 0.012
H15 -0.761 1.724 1.877 -0.019 -0.035 0.014 0.739 0.375 -0.120 0.014
H16 0.477 2.663 0.909 0.015 -0.001 0.017 -0.111 0.062 -0.053 0.001
H17 0.481 2.726 2.692 -0.005 -0.035 0.013 0.008 0.341 0.322 0.004
H18 1.887 -1.025 0.665 0.011 -0.002 0.010 0.138 -0.272 0.016 -0.001
H19 1.924 1.410 -0.699 -0.001 0.031 0.009 -0.165 -0.581 0.133 0.008
H20 1.588 -0.171 -1.579 -0.025 -0.024 -0.010 -0.011 0.852 0.966 0.015
H21 -1.913 0.383 -0.452 -0.013 -0.018 0.010 0.541 -0.093 -0.072 0.003
H22 -0.811 -0.657 1.403 0.040 -0.031 -0.002 -0.610 0.339 0.883 0.018
H23 -0.280 -1.874 0.317 0.022 0.007 0.001 -0.145 0.233 -0.031 0.001

Sum of the work: 0.273 eV. Energy above the relaxed shape: 0.279 eV